**Computed reaction enthalpies from bond strengths (gas phase, 298.15 K, bond dissociation enthalpies in kcal/mol, ±0.4 kcal/mol)**

CC(=O)C(C)OO + ClCl -> CC(OO)C(=O)CCl + Cl
Broken: C-H in CC(=O)C(C)OO 97.1, Cl-Cl in ClCl 57.8
Formed: C-Cl in CC(OO)C(=O)CCl 75.4, H-Cl in Cl 103.0
ΔH = 154.9 - 178.4 = -23.5 kcal/mol

CC(Br)OO + [H][H] -> O + CC(O)Br
Broken: O-O in CC(Br)OO 45.3, H-H in [H][H] 104.1
Formed: O-H in O 118.6, O-H in CC(O)Br 106.2
ΔH = 149.4 - 224.8 = -75.4 kcal/mol